Reaction enthalpies from bond strengths, computed (gas phase, 298.15 K, bond dissociation enthalpies in kcal/mol, machine-learned potential, ±0.5 kcal/mol)

NCc1cc(-c2ccccc2)[nH]n1 + hydrogen bromide, Br → Brc1cc(-c2ccccc2)[nH]n1 + methylamine, CN
Broken: C-C in NCc1cc(-c2ccccc2)[nH]n1 101.2, Br-H in hydrogen bromide, Br 87.2
Formed: C-Br in Brc1cc(-c2ccccc2)[nH]n1 84.9, C-H in methylamine, CN 92.7
ΔH = 188.4 - 177.6 = 10.8 kcal/mol

NCc1cc(C=O)n[nH]1 + hydrogen peroxide, OO → NCc1cc(O)n[nH]1 + formic acid, O=CO
Broken: C-C in NCc1cc(C=O)n[nH]1 104.5, O-O in hydrogen peroxide, OO 50.1
Formed: C-O in NCc1cc(O)n[nH]1 117.3, C-O in formic acid, O=CO 109.2
ΔH = 154.6 - 226.5 = -71.9 kcal/mol

NCc1cc(CO)n[nH]1 + hydrogen chloride, Cl → NCCl + OCc1cc[nH]n1
Broken: C-C in NCc1cc(CO)n[nH]1 104.6, Cl-H in hydrogen chloride, Cl 103.0
Formed: C-Cl in NCCl 81.9, C-H in OCc1cc[nH]n1 119.5
ΔH = 207.6 - 201.4 = 6.2 kcal/mol